Computed deprotonation enthalpies (gas phase, 298.15 K, machine-learned potential, ±0.02 eV)

**CC(=O)OC(O)CC=O**

ion formed: atom | deprotonation enthalpy (eV)
CC(=O)OC(O)[CH-]C=O: C | 14.956
[CH2-]C(=O)OC(O)CC=O: C | 15.466

**CC(=O)CC=CN**

CC(=O)[CH-]C=CN: C | 15.425
[CH2-]C(=O)CC=CN: C | 15.724
CC(=O)CC=C[NH-]: N | 15.831